## Calculated bond lengths and angles (isolated molecules, atoms numbered as in the SMILES, hydrogens last)

### CCO[C@H]1CC[C@]2(F)C[C@](C)(NC(C)=O)CC[C@@H]12

bond	length (Å)
C1-C2	1.518
C2-O3	1.417
O3-C4	1.415
C4-C5	1.554
C5-C6	1.541
C6-C7	1.515
C7-F8	1.413
C7-C9	1.508
C9-C10	1.544
C10-C11	1.526
C10-N12	1.470
N12-C13	1.357
C13-C14	1.512
C13=O15	1.222
C10-C16	1.541
C16-C17	1.530
C17-C18	1.515
C18-C4	1.531
C18-C7	1.519
C1-H19	1.090
C1-H20	1.089
C1-H21	1.089
C2-H22	1.089
C2-H23	1.095
C4-H24	1.094
C5-H25	1.089
C5-H26	1.089
C6-H27	1.091
C6-H28	1.088
C9-H29	1.089
C9-H30	1.092
C11-H31	1.092
C11-H32	1.085
C11-H33	1.091
N12-H34	1.004
C14-H35	1.086
C14-H36	1.088
C14-H37	1.088
C16-H38	1.090
C16-H39	1.092
C17-H40	1.091
C17-H41	1.089
C18-H42	1.096

angle	value (degrees)
C1-C2-O3	112.6
C2-O3-C4	113.4
O3-C4-C5	112.5
O3-C4-C18	109.4
C5-C4-C18	104.6
C4-C5-C6	106.3
C5-C6-C7	103.0
C6-C7-F8	106.0
C6-C7-C9	118.9
C6-C7-C18	102.9
F8-C7-C9	108.3
F8-C7-C18	108.1
C9-C7-C18	112.0
C7-C9-C10	112.8

### CC(=O)COC(=O)CS(C)(=O)=O

bond	length (Å)
C1-C2	1.498
C2=O3	1.209
C2-C4	1.524
C4-O5	1.436
O5-C6	1.336
C6=O7	1.204
C6-C8	1.506
C8-S9	1.790
S9-C10	1.761
S9=O11	1.434
S9=O12	1.430
C1-H13	1.085
C1-H14	1.090
C1-H15	1.091
C4-H16	1.086
C4-H17	1.087
C8-H18	1.088
C8-H19	1.087
C10-H20	1.086
C10-H21	1.088
C10-H22	1.086

angle	value (degrees)
C1-C2-O3	123.8
C1-C2-C4	118.6
O3-C2-C4	117.5
C2-C4-O5	114.4
C4-O5-C6	114.6
O5-C6-O7	124.4
O5-C6-C8	111.5
O7-C6-C8	124.1
C6-C8-S9	111.3
C8-S9-C10	104.4
C8-S9-O11	107.0
C8-S9-O12	106.5
C10-S9-O11	108.6
C10-S9-O12	108.8

### CN[C@]1(S)CSCN[C@H]1C(C)C

bond	length (Å)
C1-N2	1.458
N2-C3	1.456
C3-S4	1.834
C3-C5	1.539
C5-S6	1.803
S6-C7	1.826
C7-N8	1.435
N8-C9	1.454
C9-C10	1.545
C10-C11	1.527
C10-C12	1.526
C9-C3	1.553
C1-H13	1.088
C1-H14	1.088
C1-H15	1.094
N2-H16	1.013
S4-H17	1.341
C5-H18	1.095
C5-H19	1.088
C7-H20	1.087
C7-H21	1.091
N8-H22	1.013
C9-H23	1.100
C10-H24	1.090
C11-H25	1.090
C11-H26	1.088
C11-H27	1.090
C12-H28	1.090
C12-H29	1.091
C12-H30	1.091

angle	value (degrees)
C1-N2-C3	117.5
N2-C3-S4	105.5
N2-C3-C5	111.6
N2-C3-C9	107.2
S4-C3-C5	110.4
S4-C3-C9	112.5
C5-C3-C9	109.6
C3-C5-S6	115.3
C5-S6-C7	95.3
S6-C7-N8	114.8
C7-N8-C9	114.8
N8-C9-C10	110.3
N8-C9-C3	114.5
C10-C9-C3	115.0

### COC(CCC#N)(OC)SC

bond	length (Å)
C1-O2	1.426
O2-C3	1.396
C3-C4	1.524
C4-C5	1.527
C5-C6	1.462
C6#N7	1.156
C3-O8	1.400
O8-C9	1.424
C3-S10	1.836
S10-C11	1.802
C1-H12	1.088
C1-H13	1.085
C1-H14	1.089
C4-H15	1.089
C4-H16	1.090
C5-H17	1.088
C5-H18	1.089
C9-H19	1.090
C9-H20	1.090
C9-H21	1.085
C11-H22	1.087
C11-H23	1.087
C11-H24	1.084

angle	value (degrees)
C1-O2-C3	116.0
O2-C3-C4	105.8
O2-C3-O8	112.5
O2-C3-S10	108.6
C4-C3-O8	112.1
C4-C3-S10	112.1
O8-C3-S10	105.8
C3-C4-C5	112.8
C4-C5-C6	110.8
C5-C6-N7	178.4
C3-O8-C9	115.4
C3-S10-C11	100.6

### C1CC[C@H](CS[C@H]2CNCC[C@@H]3CCCO[C@@H]32)CSC1

bond	length (Å)
C1-C2	1.529
C2-C3	1.533
C3-C4	1.531
C4-C5	1.528
C5-S6	1.812
S6-C7	1.821
C7-C8	1.531
C8-N9	1.454
N9-C10	1.459
C10-C11	1.523
C11-C12	1.534
C12-C13	1.528
C13-C14	1.520
C14-C15	1.513
C15-O16	1.421
O16-C17	1.422
C4-C18	1.529
C18-S19	1.808
S19-C20	1.809
C20-C1	1.521
C17-C7	1.543
C17-C12	1.537
C1-H21	1.094
C1-H22	1.092
C2-H23	1.094
C2-H24	1.091
C3-H25	1.092
C3-H26	1.093
C4-H27	1.096
C5-H28	1.090
C5-H29	1.094
C7-H30	1.093
C8-H31	1.089
C8-H32	1.101
N9-H33	1.010
C10-H34	1.101
C10-H35	1.090
C11-H36	1.092
C11-H37	1.092
C12-H38	1.095
C13-H39	1.095
C13-H40	1.092
C14-H41	1.092
C14-H42	1.091
C15-H43	1.088
C15-H44	1.096
C17-H45	1.092
C18-H46	1.090
C18-H47	1.090
C20-H48	1.090
C20-H49	1.092

angle	value (degrees)
C2-C1-C20	115.9
C1-C2-C3	114.1
C2-C3-C4	116.3
C3-C4-C5	108.2
C3-C4-C18	114.2
C5-C4-C18	111.3
C4-C5-S6	110.7
C5-S6-C7	99.6
S6-C7-C8	109.1
S6-C7-C17	108.0
C8-C7-C17	110.5
C7-C8-N9	113.7
C8-N9-C10	115.5
N9-C10-C11	110.8